## Isomers, calculated (gas phase, 298.15 K)

### C10H11NO (±0.2 kcal/mol)

isomer,enthalpy above the lowest of these (kcal/mol)
C=C/C=C(/C(=O)CC#N)C1CC1,0.0
C=C/C=C(\C(=O)CC#N)C1CC1,0.9

### C10H16N2O3 (±0.2 kcal/mol)

isomer,enthalpy above the lowest of these (kcal/mol)
O=[N+]([O-])[C@@]12CCCC[C@]1(/C=N/O)CCC2,0.0
O=[N+]([O-])[C@@]12CCCC[C@]1(/C=N\O)CCC2,1.6
O=[N+]([O-])[C@@]12CCCC[C@@]1(/C=N/O)CCC2,5.4
O=[N+]([O-])[C@@]12CCCC[C@@]1(/C=N\O)CCC2,7.2

### C10H8N2O2 (±0.2 kcal/mol)

isomer,enthalpy above the lowest of these (kcal/mol)
N#Cc1cccc(/C=C\C[N+](=O)[O-])c1,1.3
N#Cc1cccc(/C=C/C[N+](=O)[O-])c1,0.0

### C10H17N7O4S (±0.9 kcal/mol)

isomer,enthalpy above the lowest of these (kcal/mol)
CNc1cc(S(=O)(=O)N[C@@]2(NNC(N)=O)CCOC2)cnn1,0.0
CC(C)n1nc(NC(=O)CNCNO)c(S(N)(=O)=O)c1C#N,4.2

### C14H24S2 (±0.3 kcal/mol)

isomer,enthalpy above the lowest of these (kcal/mol)
C1CC[C@@H]2CCSC[C@@]23CCCC[C@H]3SC1,0.0
C1CC[C@@H]2CCSC[C@@]23CCCC[C@@H]3SC1,2.8
C1CC[C@@H]2CCSC[C@]23CCCC[C@H]3SC1,0.0
C1CC[C@@H]2CCSC[C@]23CCCC[C@@H]3SC1,4.3

### C10H20O2Si (±0.6 kcal/mol)

isomer,enthalpy above the lowest of these (kcal/mol)
C=C(C)C[C@@H](OC(C)=O)[Si](C)(C)C,1.8
C=C[C@@H](COC)O/C=C/[Si](C)(C)C,46.4
C[Si](C)(C)C[C@@H](C(=O)O)C1CCC1,0.0
C=C[C@@H](OC/C=C/OC)[Si](C)(C)C,49.9

### C16H24N2S (±0.3 kcal/mol)

isomer,enthalpy above the lowest of these (kcal/mol)
CN(CC[C@@H]1CC[C@@H]2SCCC[C@H]12)c1cccnc1,1.6
CN(CC[C@@H]1CC[C@H]2SCCC[C@@H]12)c1cccnc1,0.4
CN(CC[C@@H]1CC[C@@H]2SCCC[C@@H]12)c1cccnc1,0.0
CN(CC[C@@H]1CC[C@H]2SCCC[C@H]12)c1cccnc1,1.7

### C14H18 (±0.2 kcal/mol)

isomer,enthalpy above the lowest of these (kcal/mol)
c1ccc2c(c1)C[C@@H]1CCCC[C@H]1C2,0.0
c1ccc2c(c1)C[C@H]1CCCC[C@H]1C2,2.4